**Geometry and vibrations of O=C(O)[C@H]1O[C@@H]1C1CCC1, C7H10O3, calculated (isolated molecules, Å, at the energy minimum)**

20
O=C(O)[C@H]1O[C@@H]1C1CCC1
H -1.442 0.308 -1.725
H -3.413 0.197 -0.201
O 0.859 1.289 -0.416
H 1.065 0.758 1.647
O 3.715 0.345 1.545
H -1.673 -1.444 -1.925
H -0.318 -1.842 0.130
H -1.484 -0.538 1.904
O 3.515 1.314 -0.457
H 2.754 1.621 -0.975
H -1.315 0.937 0.921
C -1.563 -0.640 -1.202
C -0.477 -0.790 -0.109
C 3.023 0.751 0.656
C 0.848 -0.148 -0.355
H -3.029 -1.491 0.180
C -2.607 -0.520 -0.071
C -1.459 -0.143 0.892
H 1.473 -0.608 -1.115
C 1.527 0.645 0.676

Frequencies (harmonic, cm-1): 68, 91, 96, 159, 170, 228, 316, 395, 499, 567, 632, 661, 714, 734, 786, 798, 829, 911, 916, 926, 943, 966, 987, 1044, 1094, 1118, 1147, 1162, 1209, 1222, 1252, 1258, 1262, 1266, 1281, 1286, 1336, 1387, 1401, 1479, 1484, 1492, 1519, 1852, 3064, 3067, 3070, 3075, 3124, 3126, 3130, 3143, 3184, 3679
Zero-point energy: 103.8 kcal/mol
Entropy at 298.15 K (vibrations below 60 cm^-1 counted as 60): 399.8 J/(mol K)
Rotational constants (GHz): 3.932, 0.663, 0.621